Tautomeric equilibria, calculated (isolated molecules, 298.15 K, ±0.5 kcal/mol)

tautomer A: tautomer B | ΔH (A to B) (kcal/mol) | ΔG (A to B) (kcal/mol) | B at equilibrium (%)
N#CC(O)C(=O)OCCO: N#CC(O)=C(O)OCCO | 18.6 | 19.0 | <1
N#CC(O)C(=O)OCCO: N#CC(=O)C(O)OCCO | 17.3 | 17.4 | <1
COC1CCC(=O)N1: COC1CC=C(O)N1 | 27.3 | 27.9 | <1
COC1CCC(=O)N1: COC1CCC(O)=N1 | 12.1 | 12.1 | <1
CC(C)(C)COC(=O)C(O)O: CC(C)(C)COC(O)C(=O)O | 0.4 | 0.4 | 34
CC(C)(C)COC(=O)C(O)O: CC(C)(C)COC(O)=C(O)O | 28.8 | 28.8 | <1
CSc1cccc(NC(=O)CCN)c1: CSc1cccc(NC(O)=CCN)c1 | 21.5 | 21.6 | <1
CSc1cccc(NC(=O)CCN)c1: CSc1cccc(N=C(O)CCN)c1 | 12.7 | 12.9 | <1
COCNOC(C)=O: C=C(O)ONCOC | 27.3 | 27.7 | <1
CCc1cccc(C(=O)CC(C)=O)c1: CCc1cccc(C(O)=CC(C)=O)c1 | -2.6 | -2.3 | 98
CCc1cccc(C(=O)CC(C)=O)c1: C=C(O)C=C(O)c1cccc(CC)c1 | 16.0 | 16.7 | <1
CCc1cccc(C(=O)CC(C)=O)c1: C=C(O)CC(=O)c1cccc(CC)c1 | 11.2 | 12.0 | <1
CCc1cccc(C(=O)CC(C)=O)c1: CCc1cccc(C(=O)C=C(C)O)c1 | -3.2 | -2.3 | 98
CC(=O)C=Cc1ccncc1: C=C(O)C=Cc1ccncc1 | 9.2 | 9.8 | <1
O=C(NCC1CC1)OCO: OCOC(O)=NCC1CC1 | 18.8 | 19.0 | <1
O=C(CC(F)(F)F)c1cccc(F)c1: OC(=CC(F)(F)F)c1cccc(F)c1 | 8.5 | 8.5 | <1
CC(C)COC(=O)CC1CC1: CC(C)COC(O)=CC1CC1 | 25.6 | 25.4 | <1
C=CCOC(=O)C(N)C=C: C=CCOC(O)C(=N)C=C | 16.7 | 17.0 | <1
C=CCOC(=O)C(N)C=C: C=CCOC(O)=C(N)C=C | 16.2 | 16.6 | <1
O=[N+]([O-])COc1cccc(F)c1: [O-][N+](O)=COc1cccc(F)c1 | 14.9 | 14.3 | <1